A relaxed molecule, calculated positions (Å). Atoms in no particular order

atom  x (Å)   y (Å)   z (Å)
H1    3.455   -0.310  4.079
H2    -1.341  -1.147  -4.591
H3    2.489   1.039   0.461
H4    -4.523  -1.151  -2.913
H5    -1.362  0.543   0.047
H6    -3.474  -0.038  -1.051
H7    -0.016  -0.719  3.659
N8    -3.772  -0.912  -3.540
C9    -2.561  -0.642  -2.896
C10   0.939   -0.903  3.165
C11   1.734   0.361   3.061
C12   -0.120  0.032   -1.632
C13   -0.157  -0.452  -2.946
H14   3.516   1.423   3.437
H15   1.482   -1.663  3.723
C16   1.464   0.847   0.168
C17   -1.345  0.171   -0.965
C18   1.056   1.511   2.372
C19   2.968   0.496   3.550
C20   -2.540  -0.160  -1.586
H21   2.037   0.204   -1.684
H22   1.746   2.351   2.254
H23   0.773   -0.570  -3.488
H24   0.712   -1.291  2.171
O25   0.520   1.139   1.103
H26   -3.699  -1.584  -4.286
C27   -1.348  -0.782  -3.571
C28   1.176   0.362   -1.048
H29   0.194   1.844   2.947

Bonds of each atom but hydrogen, with their lengths:
N8: H4 1.007, C9 1.398, H26 1.007
C9: N8 1.398, C20 1.396, C27 1.395
C10: H7 1.091, C11 1.497, H15 1.088, H24 1.091
C11: C10 1.497, C18 1.502, C19 1.334
C12: C13 1.401, C17 1.402, C28 1.459
C13: C12 1.401, H23 1.083, C27 1.385
C16: H3 1.083, O25 1.360, C28 1.340
C17: H5 1.078, C12 1.402, C20 1.387
C18: C11 1.502, H22 1.093, O25 1.427, H29 1.088
C19: H1 1.080, C11 1.334, H14 1.083
C20: H6 1.083, C9 1.396, C17 1.387
O25: C16 1.360, C18 1.427
C27: H2 1.083, C9 1.395, C13 1.385
C28: C12 1.459, C16 1.340, H21 1.082

Double bonds: C11=C19, C16=C28
Aromatic bonds: C9:C20, C9:C27, C12:C13, C12:C17, C13:C27, C17:C20

SMILES: C=C(C)CO/C=C\c1ccc(N)cc1

Atoms in the order of the SMILES: C19, C11, C10, C18, O25, C16, C28, C12, C17, C20, C9, N8, C27, C13